## Computed bond dissociation enthalpies (gas phase, 298.15 K, some bonds left out, ±0.02 eV)

### COCNC(=O)C(CC#N)C(N)=O

bond,radicals formed,bond dissociation enthalpy (eV)
C-C,COCNC(=O)[CH]C(N)=O + [CH2]C#N,3.216
C-O,C[O] (methoxy radical) + [CH2]NC(=O)C(CC#N)C(N)=O,3.534
C-C,COCNC(=O)[CH]CC#N + N[C]=O,3.585
C-C,COCN[C]=O + N#CC[CH]C(N)=O,3.606
C-O,[CH3] (methyl radical) + N#CCC(C(N)=O)C(=O)NC[O],3.669
C-H,COCNC(=O)[C](CC#N)C(N)=O + [H] (hydrogen atom),3.959
C-H,CO[CH]NC(=O)C(CC#N)C(N)=O + [H] (hydrogen atom),4.071
C-H,COCNC(=O)C([CH]C#N)C(N)=O + [H] (hydrogen atom),4.128
C-H,[CH2]OCNC(=O)C(CC#N)C(N)=O + [H] (hydrogen atom),4.181
C-N,[CH2]OC + N#CCC(C([NH])=O)C(N)=O,4.216
C-N,COC[NH] + N#CCC([C]=O)C(N)=O,4.338
C-N,COCNC(=O)C([C]=O)CC#N + [NH2] (amino radical),4.417
N-H,COC[N]C(=O)C(CC#N)C(N)=O + [H] (hydrogen atom),4.677
N-H,COCNC(=O)C(CC#N)C([NH])=O + [H] (hydrogen atom),5.004
C-C,[CH2]C(C(N)=O)C(=O)NCOC + [C]#N,5.203

### CN(C)C(Br)CCc1ccc(C#N)cc1

bond,radicals formed,bond dissociation enthalpy (eV)
C-Br,CN(C)[CH]CCc1ccc(C#N)cc1 + [Br] (bromine atom),3.051
C-N,[CH3] (methyl radical) + C[N]C(Br)CCc1ccc(C#N)cc1,3.624
C-N,C[N]C + N#Cc1ccc(CC[CH]Br)cc1,3.719
C-H,CN(C)C(Br)C[CH]c1ccc(C#N)cc1 + [H] (hydrogen atom),3.834
C-C,CN(C)[CH]Br + [CH2]Cc1ccc(C#N)cc1,3.910
C-H,[CH2]N(C)C(Br)CCc1ccc(C#N)cc1 + [H] (hydrogen atom),4.142
C-H,CN(C)[C](Br)CCc1ccc(C#N)cc1 + [H] (hydrogen atom),4.247
C-C,[CH2]CC(Br)N(C)C + N#Cc1cc[c]cc1,4.536
C-H,CN(C)C(Br)CCc1[c]cc(C#N)cc1 + [H] (hydrogen atom),4.908
C-H,CN(C)C(Br)CCc1c[c]c(C#N)cc1 + [H] (hydrogen atom),4.949
C-C,CN(C)C(Br)CCc1cc[c]cc1 + [C]#N,5.815

### O=CC1CCC(Cc2ccccc2)C1

bond,radicals formed,bond dissociation enthalpy (eV)
C-C,O=CC1C[CH]CC1 + [CH2]c1ccccc1 (benzyl radical),3.265
C-C,[CH]=O (formyl radical) + [CH]1CCC(Cc2ccccc2)C1,3.506
C-H,O=C[C]1CCC(Cc2ccccc2)C1 + [H] (hydrogen atom),3.722
C-H,O=CC1CCC([CH]c2ccccc2)C1 + [H] (hydrogen atom),3.820
C-H,O=[C]C1CCC(Cc2ccccc2)C1 + [H] (hydrogen atom),3.879
C-H,O=CC1CC[C](Cc2ccccc2)C1 + [H] (hydrogen atom),4.139
C-H,O=CC1[CH]CC(Cc2ccccc2)C1 + [H] (hydrogen atom),4.181
C-H,O=CC1[CH]C(Cc2ccccc2)CC1 + [H] (hydrogen atom),4.198
C-H,O=CC1C[CH]C(Cc2ccccc2)C1 + [H] (hydrogen atom),4.221
C-C,[CH2]C1CCC(C=O)C1 + [c]1ccccc1 (phenyl radical),4.477
C-H,O=CC1CCC(Cc2[c]cccc2)C1 + [H] (hydrogen atom),4.874
C-H,O=CC1CCC(Cc2c[c]ccc2)C1 + [H] (hydrogen atom),4.876
C-H,O=CC1CCC(Cc2cc[c]cc2)C1 + [H] (hydrogen atom),4.897

### C=CC[SiH2]OCSC

bond,radicals formed,bond dissociation enthalpy (eV)
C-S,[CH2]O[SiH2]CC=C + C[S],3.121
C-S,C=CC[SiH2]OC[S] + [CH3] (methyl radical),3.239
C-Si,[CH2]C=C (allyl radical) + CSCO[SiH2],3.280
C-H,C=C[CH][SiH2]OCSC + [H] (hydrogen atom),3.779
C-O,C=CC[SiH2][O] + [CH2]SC,3.900
C-H,C=CC[SiH2]O[CH]SC + [H] (hydrogen atom),4.047
Si-H,C=CC[SiH]OCSC + [H] (hydrogen atom),4.069
C-H,[CH2]SCO[SiH2]CC=C + [H] (hydrogen atom),4.115
C-C,[CH]=C (vinyl radical) + [CH2][SiH2]OCSC,4.285
C-H,C=[C]C[SiH2]OCSC + [H] (hydrogen atom),4.645
C-H,[CH]=CC[SiH2]OCSC + [H] (hydrogen atom),4.834
O-Si,C=CC[SiH2] + CSC[O],4.980